Reaction enthalpies from bond strengths (computed, isolated molecules, 298.15 K, bond dissociation enthalpies in kcal/mol, ±0.6 kcal/mol)

COc1cc2cccc(OC)c2[nH]1 + ClCl (chlorine) → Cl (hydrogen chloride) + COc1cccc2cc(OCCl)[nH]c12; broken H-C in COc1cc2cccc(OC)c2[nH]1 98.8, Cl-Cl in ClCl (chlorine) 57.8; formed H-Cl in Cl (hydrogen chloride) 103.0, C-Cl in COc1cccc2cc(OCCl)[nH]c12 82.7; ΔH 156.6 - 185.7 = -29.1 kcal/mol

CN(CC(N)=O)C(=O)CCc1ccccc1 + [H][H] (hydrogen) → C (methane) + NC(=O)CNC(=O)CCc1ccccc1; broken C-N in CN(CC(N)=O)C(=O)CCc1ccccc1 90.3, H-H in [H][H] (hydrogen) 104.1; formed C-H in C (methane) 104.7, N-H in NC(=O)CNC(=O)CCc1ccccc1 109.3; ΔH 194.4 - 214.0 = -19.6 kcal/mol